**Calculated heats of reaction (gas phase, 298.15 K, machine-learned potential, ±3 kJ/mol)**

reaction: type | reaction enthalpy (kJ/mol) | Gibbs energy of reaction (kJ/mol) | log10 K
- COc1ccc(OCCNN)cc1 + C = CCOc1ccc(OC)cc1 + CNN: exchange of groups with methane | 18.1 | 8.6 | -1.5
- COc1ccc(OCCNN)cc1 + ClCl = COc1ccc(OCCNN)cc1Cl + Cl: chlorination of the aromatic ring | -114.5 | -112.3 | 19.7
- COc1ccc(Oc2ccc[nH]2)nc1 + ClCl = ClCOc1ccc(Oc2ccc[nH]2)nc1 + Cl: chlorination of a saturated carbon | -124.0 | -120.9 | 21.2
- COc1ccc(Oc2ccc[nH]2)nc1 + ClCl = COc1cnc(Oc2ccc[nH]2)cc1Cl + Cl: chlorination of the aromatic ring | -113.4 | -110.6 | 19.4